**Bond lengths and angles (calculated, gas phase, atoms numbered as in the SMILES, hydrogens last)**

**O=C(O)[C@H]1C=CCC[C@H]1[C@@H]1CO1**

bond	length (Å)
O1=C2	1.204
C2-O3	1.349
C2-C4	1.514
C4-C5	1.511
C5=C6	1.334
C6-C7	1.500
C7-C8	1.524
C8-C9	1.526
C9-C10	1.502
C10-C11	1.460
C11-O12	1.431
C9-C4	1.532
O12-C10	1.434
O3-H13	0.966
C4-H14	1.092
C5-H15	1.082
C6-H16	1.083
C7-H17	1.091
C7-H18	1.095
C8-H19	1.090
C8-H20	1.091
C9-H21	1.095
C10-H22	1.083
C11-H23	1.083
C11-H24	1.082

angle	value (degrees)
O1-C2-O3	122.3
O1-C2-C4	126.9
O3-C2-C4	110.8
C2-C4-C5	107.9
C2-C4-C9	114.1
C5-C4-C9	111.1
C4-C5-C6	122.9
C5-C6-C7	124.1
C6-C7-C8	112.2
C7-C8-C9	110.3
C8-C9-C10	112.1
C8-C9-C4	111.2
C10-C9-C4	112.3
C9-C10-C11	120.9

**O=C(O)[C@H]1CCC=C[C@@H]1B(O)O**

bond	length (Å)
O1=C2	1.211
C2-O3	1.343
C2-C4	1.506
C4-C5	1.537
C5-C6	1.521
C6-C7	1.499
C7=C8	1.334
C8-C9	1.506
C9-B10	1.593
B10-O11	1.359
B10-O12	1.363
C9-C4	1.538
O3-H13	0.966
C4-H14	1.095
C5-H15	1.093
C5-H16	1.088
C6-H17	1.091
C6-H18	1.094
C7-H19	1.083
C8-H20	1.082
C9-H21	1.098
O11-H22	0.964
O12-H23	0.960

angle	value (degrees)
O1-C2-O3	121.3
O1-C2-C4	126.6
O3-C2-C4	112.0
C2-C4-C5	109.3
C2-C4-C9	112.7
C5-C4-C9	110.8
C4-C5-C6	110.2
C5-C6-C7	111.3
C6-C7-C8	123.2
C7-C8-C9	124.7
C8-C9-B10	111.6
C8-C9-C4	110.3
B10-C9-C4	113.1
C9-B10-O11	122.9

**O=C(O)[C@H]1CCC=C[C@H]1C(F)(F)F**

bond	length (Å)
O1=C2	1.201
C2-O3	1.349
C2-C4	1.510
C4-C5	1.523
C5-C6	1.524
C6-C7	1.499
C7=C8	1.333
C8-C9	1.506
C9-C10	1.521
C10-F11	1.335
C10-F12	1.340
C10-F13	1.339
C9-C4	1.540
O3-H14	0.965
C4-H15	1.094
C5-H16	1.088
C5-H17	1.088
C6-H18	1.091
C6-H19	1.095
C7-H20	1.083
C8-H21	1.081
C9-H22	1.092

angle	value (degrees)
O1-C2-O3	123.0
O1-C2-C4	125.7
O3-C2-C4	111.3
C2-C4-C5	112.1
C2-C4-C9	113.4
C5-C4-C9	112.3
C4-C5-C6	109.7
C5-C6-C7	112.5
C6-C7-C8	124.2
C7-C8-C9	123.2
C8-C9-C10	109.4
C8-C9-C4	110.3
C10-C9-C4	115.0
C9-C10-F11	113.3

**O=C(O)[C@H]1CCC=C[C@@H]1Cc1ccccc1**

bond	length (Å)
O1=C2	1.204
C2-O3	1.351
C2-C4	1.506
C4-C5	1.534
C5-C6	1.522
C6-C7	1.501
C7=C8	1.335
C8-C9	1.503
C9-C10	1.538
C10-C11	1.504
C11:C12	1.393
C12:C13	1.392
C13:C14	1.389
C14:C15	1.392
C15:C16	1.389
C9-C4	1.525
C16:C11	1.397
O3-H17	0.966
C4-H18	1.094
C5-H19	1.090
C5-H20	1.093
C6-H21	1.094
C6-H22	1.091
C7-H23	1.083
C8-H24	1.084
C9-H25	1.095
C10-H26	1.093
C10-H27	1.092
C12-H28	1.083
C13-H29	1.081
C14-H30	1.081
C15-H31	1.081
C16-H32	1.083

angle	value (degrees)
O1-C2-O3	122.2
O1-C2-C4	126.1
O3-C2-C4	111.7
C2-C4-C5	109.0
C2-C4-C9	111.3
C5-C4-C9	110.9
C4-C5-C6	110.1
C5-C6-C7	111.4
C6-C7-C8	123.2
C7-C8-C9	124.2
C8-C9-C10	110.9
C8-C9-C4	110.7
C10-C9-C4	110.8
C9-C10-C11	112.8

**O=C(O)[C@H]1CCC=C[C@H]1O**

bond	length (Å)
O1=C2	1.208
C2-O3	1.345
C2-C4	1.505
C4-C5	1.530
C5-C6	1.523
C6-C7	1.501
C7=C8	1.334
C8-C9	1.500
C9-O10	1.420
C9-C4	1.530
O3-H11	0.966
C4-H12	1.096
C5-H13	1.091
C5-H14	1.088
C6-H15	1.095
C6-H16	1.091
C7-H17	1.083
C8-H18	1.082
C9-H19	1.095
O10-H20	0.964

angle	value (degrees)
O1-C2-O3	121.8
O1-C2-C4	126.1
O3-C2-C4	112.1
C2-C4-C5	112.6
C2-C4-C9	111.3
C5-C4-C9	110.2
C4-C5-C6	109.0
C5-C6-C7	111.9
C6-C7-C8	123.7
C7-C8-C9	123.2
C8-C9-O10	107.3
C8-C9-C4	110.4
O10-C9-C4	112.1

**O=C(O)[C@H]1CCC=C[C@@H]1c1ccc(Cl)cc1**

bond	length (Å)
O1=C2	1.204
C2-O3	1.348
C2-C4	1.506
C4-C5	1.534
C5-C6	1.522
C6-C7	1.500
C7=C8	1.334
C8-C9	1.507
C9-C10	1.513
C10:C11	1.394
C11:C12	1.391
C12:C13	1.387
C13-Cl14	1.733
C13:C15	1.389
C15:C16	1.389
C9-C4	1.533
C16:C10	1.396
O3-H17	0.966
C4-H18	1.092
C5-H19	1.092
C5-H20	1.090
C6-H21	1.091
C6-H22	1.094
C7-H23	1.083
C8-H24	1.083
C9-H25	1.094
C11-H26	1.081
C12-H27	1.080
C15-H28	1.080
C16-H29	1.083

angle	value (degrees)
O1-C2-O3	122.4
O1-C2-C4	125.7
O3-C2-C4	111.8
C2-C4-C5	109.0
C2-C4-C9	110.9
C5-C4-C9	110.7
C4-C5-C6	110.2
C5-C6-C7	111.5
C6-C7-C8	123.3
C7-C8-C9	124.2
C8-C9-C10	111.7
C8-C9-C4	110.4
C10-C9-C4	110.8
C9-C10-C11	120.6